Distorted molecules: calculated positions (Å) and forces (eV/Å, ±0.009); atoms in the order of the SMILES, hydrogens last

# CN(CCO)C(=O)CC(=O)O

Energy above the relaxed shape: 7.92 eV

C1: at (1.66, -0.19, -0.91); force (-1.05, 3.78, -3.42)
N2: at (0.29, -0.15, -0.55); force (1.07, 3.87, -13.89)
C3: at (-0.81, 0.27, -1.60); force (5.71, -0.83, -4.93)
C4: at (-1.17, 1.73, -1.51); force (4.36, -0.63, -11.90)
O5: at (-0.02, 2.54, -1.69); force (-1.97, 2.55, 0.96)
C6: at (-0.18, -0.53, 0.43); force (-7.56, -3.30, 17.07)
O7: at (-1.48, -0.48, 0.83); force (3.82, -0.33, -2.37)
C8: at (0.77, -0.80, 1.67); force (-5.35, -11.17, -4.31)
C9: at (0.07, -1.70, 2.81); force (-2.52, 3.81, -0.74)
O10: at (0.63, -2.06, 3.73); force (8.61, -3.16, 5.07)
O11: at (-1.19, -1.77, 3.12); force (-4.12, 2.40, -6.49)
H12: at (2.03, -0.96, -1.53); force (-0.06, -1.31, -0.38)
H13: at (1.86, 0.79, -1.45); force (-0.28, -1.31, 0.22)
H14: at (2.13, -0.02, -0.06); force (2.73, -0.13, 3.57)
H15: at (-0.06, 0.03, -2.86); force (-2.25, 0.76, 3.53)
H16: at (-1.62, -0.41, -1.67); force (-0.64, -0.48, 0.50)
H17: at (-1.54, 1.61, -0.71); force (-5.23, 0.60, 12.87)
H18: at (-2.03, 1.91, -2.20); force (0.99, 0.15, 0.12)
H19: at (-0.35, 3.51, -1.49); force (1.16, -2.70, -0.55)
H20: at (1.50, -1.66, 1.37); force (-0.56, 1.56, 0.08)
H21: at (1.29, -0.09, 1.97); force (4.15, 6.65, 3.10)
H22: at (-1.51, -1.29, 2.21); force (-0.98, -0.80, 1.89)

Bond to hydrogen, length, relaxed length, force on H away from its neighbour:
C1–H12 1.06 1.09 1.16
C1–H13 1.14 1.09 -1.28
C1–H14 0.99 1.08 4.36
C3–H15 1.49 1.10 -4.25
C3–H16 1.06 1.08 0.76
C4–H17 0.89 1.09 13.67
C4–H18 1.12 1.09 -0.81
O5–H19 1.04 0.96 -2.98
C8–H20 1.17 1.09 -1.52
C8–H21 0.93 1.10 8.40
O11–H22 1.08 0.99 -1.66

# NC(=O)[C@H](Br)CCc1ccc([N+](=O)[O-])cc1

Energy above the relaxed shape: 4.26 eV

N1: at (-2.39, -3.38, -1.82); force (11.54, 4.59, 9.09)
C2: at (-2.15, -2.01, -1.53); force (2.84, -4.67, 2.43)
O3: at (-2.84, -1.14, -1.87); force (-2.62, 3.22, -1.49)
C4: at (-0.95, -1.66, -0.55); force (0.15, -1.13, -1.22)
Br5: at (0.23, -3.31, -0.31); force (0.01, 0.95, -0.19)
C6: at (-1.38, -1.27, 0.81); force (-4.16, 2.45, -1.96)
C7: at (-0.50, -0.63, 1.78); force (4.92, -2.44, -0.77)
C8: at (0.40, 0.44, 1.20); force (0.39, -1.18, -1.62)
C9: at (1.66, 0.22, 0.60); force (1.61, -0.63, 0.74)
C10: at (2.37, 1.28, -0.05); force (1.26, -4.40, 1.44)
C11: at (1.92, 2.50, -0.08); force (-5.51, 3.63, -0.16)
N12: at (2.61, 3.58, -0.85); force (-13.92, 4.03, 6.22)
O13: at (2.11, 4.74, -0.88); force (0.11, -1.20, -0.64)
O14: at (3.61, 3.27, -1.06); force (16.07, -3.18, -5.24)
C15: at (0.59, 2.76, 0.41); force (0.41, -1.88, -0.88)
C16: at (-0.15, 1.65, 0.91); force (-0.36, 4.06, 0.78)
H17: at (-3.04, -3.51, -2.32); force (-11.10, -2.68, -8.91)
H18: at (-1.63, -4.02, -1.69); force (-0.32, -0.02, -0.07)
H19: at (-0.42, -0.87, -1.08); force (0.47, -0.39, 0.25)
H20: at (-2.26, -0.53, 0.64); force (1.27, -0.19, -0.39)
H21: at (-2.05, -1.99, 1.17); force (-0.06, -1.80, 1.26)
H22: at (-1.00, -0.28, 2.61); force (-0.92, 0.44, 1.70)
H23: at (0.27, -1.46, 2.01); force (-1.13, 1.08, 0.65)
H24: at (2.31, -0.73, 0.75); force (-1.68, 1.40, -0.24)
H25: at (3.37, 1.00, -0.30); force (0.42, 0.22, -0.65)
H26: at (0.12, 3.69, 0.17); force (0.03, 0.23, 0.27)
H27: at (-1.13, 1.94, 1.31); force (0.27, -0.49, -0.39)

Bond to hydrogen, length, relaxed length, force on H away from its neighbour:
N1–H17 0.83 1.00 14.47
N1–H18 1.00 1.00 -0.24
C4–H19 1.09 1.09 -0.18
C6–H20 1.16 1.09 -1.03
C6–H21 1.05 1.09 1.71
C7–H22 1.03 1.09 1.97
C7–H23 1.16 1.09 -1.40
C9–H24 1.16 1.08 -2.12
C10–H25 1.07 1.08 0.49
C15–H26 1.07 1.07 0.13
C16–H27 1.10 1.09 -0.51

# C=C[C@H](CC)OC(=O)Cc1ccc(F)cc1

Energy above the relaxed shape: 1.03 eV

C1: at (3.90, -1.54, 1.84); force (4.78, -2.74, 3.91)
C2: at (3.23, -0.73, 1.17); force (-4.44, 4.19, -4.25)
C3: at (1.86, -1.12, 0.60); force (-0.30, 2.03, -0.12)
C4: at (1.80, -1.09, -0.93); force (-0.04, -1.23, 0.54)
C5: at (0.45, -1.44, -1.53); force (-0.17, -0.85, 3.02)
O6: at (0.88, -0.03, 1.01); force (1.01, -1.36, 0.15)
C7: at (-0.25, -0.45, 1.57); force (-1.14, -0.04, -0.14)
O8: at (-0.59, -1.60, 1.79); force (0.72, 1.18, -0.20)
C9: at (-1.17, 0.78, 1.76); force (-0.29, -2.81, 1.03)
C10: at (-1.76, 1.15, 0.48); force (0.76, 1.67, -0.60)
C11: at (-1.20, 2.17, -0.31); force (1.21, 0.38, 0.56)
C12: at (-1.64, 2.54, -1.55); force (-3.19, -3.10, 0.67)
C13: at (-2.79, 1.85, -2.03); force (0.64, -0.75, 2.32)
F14: at (-3.33, 2.15, -3.17); force (-0.41, 0.59, -1.65)
C15: at (-3.42, 0.84, -1.27); force (2.07, 1.69, 0.10)
C16: at (-2.85, 0.55, -0.02); force (-3.02, -2.99, 0.11)
H17: at (3.56, -2.51, 2.15); force (-0.17, -0.36, -0.06)
H18: at (4.90, -1.23, 2.22); force (-0.90, -0.52, -0.35)
H19: at (3.57, 0.29, 0.88); force (-0.18, -0.94, 0.35)
H20: at (1.48, -2.03, 1.02); force (-0.06, -0.41, 0.11)
H21: at (2.54, -1.82, -1.23); force (0.32, -0.19, -0.35)
H22: at (2.10, -0.14, -1.29); force (0.43, 0.93, -0.18)
H23: at (0.49, -1.53, -2.56); force (0.05, 0.04, -2.16)
H24: at (0.07, -2.41, -1.12); force (0.32, 0.51, -0.29)
H25: at (-0.27, -0.71, -1.21); force (-0.39, 0.35, -0.27)
H26: at (-0.58, 1.52, 2.21); force (0.73, 1.38, 0.49)
H27: at (-1.92, 0.43, 2.49); force (0.12, 0.39, -0.36)
H28: at (-0.33, 2.69, 0.08); force (0.07, -0.02, 0.09)
H29: at (-1.21, 3.27, -2.12); force (1.20, 1.98, -1.41)
H30: at (-4.27, 0.33, -1.63); force (-0.71, -0.36, -0.34)
H31: at (-3.37, -0.29, 0.56); force (0.95, 1.37, -0.74)

Bond to hydrogen, length, relaxed length, force on H away from its neighbour:
C1–H17 1.07 1.08 0.36
C1–H18 1.11 1.08 -1.07
C2–H19 1.11 1.08 -1.01
C3–H20 1.07 1.09 0.41
C4–H21 1.08 1.09 0.44
C4–H22 1.06 1.09 1.02
C5–H23 1.03 1.09 2.15
C5–H24 1.12 1.10 -0.66
C5–H25 1.07 1.09 0.42
C9–H26 1.05 1.09 1.60
C9–H27 1.10 1.09 -0.44
C11–H28 1.09 1.09 0.08
C12–H29 1.02 1.08 2.71
C15–H30 1.05 1.08 0.86
C16–H31 1.15 1.08 -1.81

# CS/C=C/OP(=O)(O)O

Energy above the relaxed shape: 0.29 eV

C1: at (-3.60, 0.18, 0.90); force (0.00, -0.14, 0.99)
S2: at (-2.35, -1.17, 0.72); force (-0.57, 0.80, -0.02)
C3: at (-0.90, -0.19, 0.79); force (-0.69, 0.62, 1.39)
C4: at (-0.01, -0.18, -0.17); force (0.03, -1.91, -2.07)
O5: at (1.18, 0.44, -0.01); force (1.00, 0.84, -0.06)
P6: at (2.43, 0.01, -0.89); force (1.23, 1.11, -0.25)
O7: at (2.18, -0.40, -2.27); force (-0.21, 0.11, 0.26)
O8: at (3.44, 1.26, -0.72); force (-0.91, -2.77, 1.98)
O9: at (3.10, -1.06, 0.03); force (0.37, -0.78, -0.01)
H10: at (-3.40, 0.76, 1.87); force (-0.38, -0.82, -1.33)
H11: at (-4.60, -0.32, 0.94); force (0.85, 0.46, 0.10)
H12: at (-3.57, 0.86, 0.04); force (0.08, -0.21, 0.21)
H13: at (-0.70, 0.42, 1.67); force (-0.21, -0.29, -0.13)
H14: at (-0.11, -0.79, -1.10); force (0.00, 0.70, 0.76)
H15: at (3.36, 1.84, -1.42); force (-0.23, 1.73, -2.07)
H16: at (3.60, -1.73, -0.46); force (-0.36, 0.55, 0.28)

Bond to hydrogen, length, relaxed length, force on H away from its neighbour:
C1–H10 1.15 1.09 -1.60
C1–H11 1.12 1.09 -0.96
C1–H12 1.10 1.09 -0.29
C3–H13 1.09 1.08 -0.31
C4–H14 1.12 1.08 -1.02
O8–H15 0.91 0.97 2.71
O9–H16 0.97 0.97 -0.71

# COC(=O)C[C@H](O)[C@@H](O)[SiH3]

Energy above the relaxed shape: 4.19 eV

C1: at (-1.26, -1.19, 3.50); force (-0.81, 5.91, 1.32)
O2: at (-1.04, -1.32, 2.08); force (0.09, 1.62, 0.84)
C3: at (-0.65, -0.17, 1.46); force (2.81, 1.99, 4.76)
O4: at (-0.40, 0.93, 2.12); force (-1.63, -4.44, -2.74)
C5: at (-0.27, -0.46, 0.07); force (-5.38, 4.08, 1.10)
C6: at (0.37, 0.73, -0.49); force (-15.66, 1.09, -6.37)
O7: at (-0.48, 2.05, -0.37); force (1.19, -2.21, 1.83)
C8: at (0.38, 0.65, -1.99); force (-0.59, -1.53, -2.81)
O9: at (1.01, 1.78, -2.62); force (2.22, -4.80, -1.74)
Si10: at (1.50, -0.71, -2.54); force (0.62, -1.49, -0.60)
H11: at (-2.08, -0.29, 3.81); force (1.67, -2.47, -1.42)
H12: at (-0.43, -0.74, 4.18); force (-0.40, -1.23, -1.77)
H13: at (-1.62, -2.07, 3.85); force (-0.76, -2.51, 0.76)
H14: at (0.16, -1.35, -0.09); force (1.57, -3.24, -0.35)
H15: at (-1.39, -0.47, -0.27); force (1.79, -0.38, -0.62)
H16: at (1.20, 0.88, -0.31); force (14.36, 2.86, 4.43)
H17: at (-0.59, 2.17, 0.61); force (0.29, -0.13, -1.25)
H18: at (-0.59, 0.37, -2.62); force (1.23, 0.91, 2.00)
H19: at (0.61, 2.46, -2.25); force (-2.69, 5.24, 2.50)
H20: at (1.79, -0.61, -3.97); force (-0.09, 0.14, -0.30)
H21: at (0.92, -2.09, -2.35); force (0.06, 0.48, 0.12)
H22: at (2.80, -0.69, -1.86); force (0.12, 0.08, 0.31)

Bond to hydrogen, length, relaxed length, force on H away from its neighbour:
C1–H11 1.26 1.09 -3.21
C1–H12 1.16 1.08 -1.80
C1–H13 1.01 1.08 2.71
C5–H14 1.00 1.10 3.61
C5–H15 1.17 1.09 -1.53
C6–H16 0.86 1.10 15.24
O7–H17 0.99 0.97 -1.28
C8–H18 1.19 1.10 -2.28
O9–H19 0.87 0.96 6.39
Si10–H20 1.46 1.47 0.29
Si10–H21 1.51 1.48 -0.45
Si10–H22 1.47 1.47 0.25

# CC(=O)O[C@H]1C(=O)OC[C@H]1CCO

Energy above the relaxed shape: 1.44 eV

C1: at (2.00, -1.08, -2.86); force (-2.34, 2.43, -3.05)
C2: at (1.35, -1.31, -1.59); force (0.86, 1.20, 0.27)
O3: at (0.69, -2.25, -1.32); force (-1.46, -1.95, 0.47)
O4: at (1.59, -0.34, -0.69); force (0.91, 0.74, -2.54)
C5: at (1.10, -0.56, 0.54); force (-0.61, 2.75, 2.76)
C6: at (1.82, 0.48, 1.48); force (-0.73, -0.14, 2.06)
O7: at (2.92, 0.93, 1.49); force (-0.45, -0.37, -0.76)
O8: at (0.93, 0.80, 2.52); force (-0.37, -1.34, -1.57)
C9: at (-0.35, 0.09, 2.27); force (-0.68, 0.59, 3.59)
C10: at (-0.38, -0.22, 0.84); force (1.31, 1.69, -1.09)
C11: at (-0.87, 0.93, -0.02); force (-0.80, 3.30, 0.46)
C12: at (-2.41, 1.10, -0.11); force (-0.25, -2.74, -1.06)
O13: at (-2.98, 1.11, 1.21); force (3.73, 0.23, -0.57)
H14: at (1.60, -0.11, -3.42); force (0.37, -1.60, 1.49)
H15: at (3.01, -0.84, -2.84); force (1.90, -0.19, 0.39)
H16: at (1.71, -1.85, -3.56); force (0.47, -0.47, 0.09)
H17: at (1.32, -1.52, 0.87); force (0.34, -1.68, 0.71)
H18: at (-1.18, 0.79, 2.65); force (1.39, -1.12, -0.91)
H19: at (-0.45, -0.87, 2.95); force (0.65, 1.65, -1.21)
H20: at (-0.96, -1.05, 0.67); force (-1.66, -2.28, -0.57)
H21: at (-0.53, 1.96, 0.36); force (0.04, -1.57, -0.10)
H22: at (-0.49, 0.91, -1.02); force (0.05, -0.34, -0.39)
H23: at (-2.74, 0.11, -0.67); force (0.08, 1.62, 0.97)
H24: at (-2.78, 1.94, -0.77); force (0.69, -0.47, 0.86)
H25: at (-3.88, 1.12, 1.13); force (-3.43, 0.04, -0.29)

Bond to hydrogen, length, relaxed length, force on H away from its neighbour:
C1–H14 1.19 1.09 -2.13
C1–H15 1.04 1.09 1.81
C1–H16 1.08 1.08 0.15
C5–H17 1.04 1.09 1.85
C9–H18 1.15 1.08 -1.99
C9–H19 1.18 1.09 -2.09
C10–H20 1.03 1.09 2.88
C11–H21 1.15 1.09 -1.43
C11–H22 1.07 1.09 0.39
C12–H23 1.18 1.10 -1.84
C12–H24 1.13 1.09 -1.08
O13–H25 0.90 0.96 3.44

# C=C(CC#N)CO/C=C/Cl

Energy above the relaxed shape: 0.77 eV

C1: at (1.54, -0.02, 1.76); force (0.02, 0.00, 0.02)
C2: at (0.58, -0.38, 0.91); force (0.00, 0.01, 0.00)
C3: at (0.10, -1.80, 0.74); force (-0.01, 0.00, 0.02)
C4: at (0.75, -2.75, 1.64); force (-0.03, 0.04, -0.05)
N5: at (1.28, -3.48, 2.36); force (0.03, -0.04, 0.04)
C6: at (-0.13, 0.62, 0.06); force (-0.02, -0.03, -0.11)
O7: at (-0.07, 0.17, -1.29); force (0.12, -0.16, 0.12)
C8: at (-0.72, 0.94, -2.20); force (0.34, -0.37, 0.61)
C9: at (-1.37, 2.08, -1.95); force (3.32, -3.63, 5.56)
Cl10: at (-2.05, 2.82, -3.09); force (-4.05, 4.49, -6.57)
H11: at (2.02, -0.73, 2.42); force (0.00, 0.00, -0.01)
H12: at (1.85, 1.02, 1.83); force (0.00, 0.00, 0.00)
H13: at (-0.98, -1.85, 0.91); force (0.01, 0.00, 0.00)
H14: at (0.27, -2.12, -0.29); force (0.00, 0.00, -0.01)
H15: at (-1.18, 0.70, 0.36); force (0.00, 0.00, 0.01)
H16: at (0.34, 1.60, 0.15); force (0.00, 0.01, 0.01)
H17: at (-0.65, 0.53, -3.19); force (-0.01, 0.02, -0.02)
H18: at (-1.47, 2.55, -0.99); force (0.27, -0.32, 0.38)

Bond to hydrogen, length, relaxed length, force on H away from its neighbour:
C1–H11 1.08 1.08 -0.01
C1–H12 1.09 1.09 0.00
C3–H13 1.09 1.09 -0.01
C3–H14 1.09 1.09 0.01
C6–H15 1.09 1.09 0.00
C6–H16 1.09 1.09 0.01
C8–H17 1.07 1.07 0.01
C9–H18 1.07 1.07 0.17

# N#CCCC(=O)/C=C(\O)C(=O)O

Energy above the relaxed shape: 11.22 eV

N1: at (4.17, 2.97, 0.33); force (0.53, 0.31, -1.33)
C2: at (3.27, 2.78, -0.40); force (0.36, -0.72, 3.59)
C3: at (1.91, 2.34, -0.39); force (6.93, -12.69, -10.72)
C4: at (1.41, 0.71, 0.05); force (1.60, 6.12, 5.19)
C5: at (-0.02, 0.34, -0.21); force (6.61, 1.43, 1.32)
O6: at (-0.67, 1.11, -0.76); force (-4.73, 5.90, -4.13)
C7: at (-0.42, -0.82, 0.26); force (-2.52, -10.11, 3.02)
C8: at (-1.77, -1.41, 0.05); force (11.42, 16.20, -2.36)
O9: at (-2.41, -0.49, -0.56); force (-16.72, -22.83, 2.91)
C10: at (-2.04, -2.58, 0.38); force (-4.50, -8.69, 1.19)
O11: at (-1.26, -3.34, 0.86); force (0.38, -1.91, 1.08)
O12: at (-3.33, -2.78, 0.02); force (-0.82, -6.49, 3.63)
H13: at (1.30, 2.88, -0.13); force (-10.78, 10.60, 5.77)
H14: at (1.62, 2.33, -1.60); force (0.44, -0.17, 2.67)
H15: at (2.26, 0.26, -0.12); force (3.24, -3.51, -2.13)
H16: at (1.78, 0.78, 1.29); force (-2.06, -0.20, -2.75)
H17: at (0.38, -1.48, 0.63); force (-0.83, 0.40, 0.12)
H18: at (-2.09, 0.17, -0.69); force (11.45, 22.08, -4.21)
H19: at (-3.45, -3.83, 0.61); force (-0.01, 4.27, -2.85)

Bond to hydrogen, length, relaxed length, force on H away from its neighbour:
C3–H13 0.86 1.09 16.14
C3–H14 1.24 1.08 -2.70
C4–H15 0.98 1.09 4.81
C4–H16 1.30 1.09 -3.23
C7–H17 1.10 1.08 -0.80
O9–H18 0.74 0.99 25.22
O12–H19 1.21 0.97 -5.09